Calculated conformers (isolated molecules, atoms numbered as in the SMILES, hydrogens last, machine-learned potential, ±0.1 kcal/mol):

**C1CC[C@H]2[C@H](C1)CS[C@H]1NCC[C@]21Oc1nnn[nH]1**

| conformer | shape | energy above the lowest (kcal/mol) |
| --- | --- | --- |
| 1 | C12-C13-O14-C15 23°; C13-O14-C15-N16 -120°; C13 on C4 equatorial; C7 on C5 equatorial; C3 on C4 equatorial; C6 on C5 equatorial; N10 on C9 equatorial; C12 on C13 equatorial; O14 on C13 axial; hydrogen bond N19-H···N10 2.07 Å | 0.00 |
| 2 | C12-C13-O14-C15 53°; C13-O14-C15-N16 -72°; C13 on C4 equatorial; C7 on C5 equatorial; C3 on C4 equatorial; C6 on C5 equatorial; N10 on C9 equatorial; C12 on C13 equatorial; O14 on C13 axial | 1.13 |
| 3 | C12-C13-O14-C15 39°; C13-O14-C15-N16 6°; C13 on C4 equatorial; C7 on C5 equatorial; C3 on C4 equatorial; C6 on C5 equatorial; N10 on C9 equatorial; C12 on C13 equatorial; O14 on C13 axial; hydrogen bond N10-H···N16 2.21 Å | 1.65 |
| 4 | C12-C13-O14-C15 -44°; C13-O14-C15-N16 -3°; C13 on C4 equatorial; C7 on C5 equatorial; C3 on C4 equatorial; C6 on C5 equatorial; N10 on C9 equatorial; C12 on C13 equatorial; O14 on C13 axial | 1.94 |

**C1CC[C@H]2[C@H](C1)CS[C@H]1NCC[C@@]21Oc1nnn[nH]1**

| conformer | shape | energy above the lowest (kcal/mol) |
| --- | --- | --- |
| 1 | C12-C13-O14-C15 -53°; C13-O14-C15-N16 1° | 0.00 |
| 2 | C12-C13-O14-C15 -176°; C13-O14-C15-N16 3° | 1.25 |
| 3 | C12-C13-O14-C15 -59°; C13-O14-C15-N16 -4° | 2.43 |
| 4 | C12-C13-O14-C15 39°; C13-O14-C15-N16 6° | 2.59 |
| 5 | C12-C13-O14-C15 -51°; C13-O14-C15-N16 2° | 3.19 |

**C1CC[C@H]2[C@H](C1)CS[C@@H]1NCC[C@@]12Oc1nnn[nH]1**

| conformer | shape | energy above the lowest (kcal/mol) |
| --- | --- | --- |
| 1 | C12-C13-O14-C15 53°; C13-O14-C15-N16 -164°; hydrogen bond N19-H···N10 1.92 Å | 0.00 |
| 2 | C12-C13-O14-C15 170°; C13-O14-C15-N16 -5° | 2.39 |
| 3 | C12-C13-O14-C15 159°; C13-O14-C15-N16 20° | 2.60 |
| 4 | C12-C13-O14-C15 53°; C13-O14-C15-N16 -164°; hydrogen bond N19-H···N10 1.89 Å | 4.31 |
| 5 | C12-C13-O14-C15 58°; C13-O14-C15-N16 5° | 5.09 |

**CSCCCC(F)(F)F**

| conformer | shape | energy above the lowest (kcal/mol) |
| --- | --- | --- |
| 1 | C1-S2-C3-C4 68°; S2-C3-C4-C5 61°; C3-C4-C5-C6 -179°; C4-C5-C6-F7 60° | 0.00 |
| 2 | C1-S2-C3-C4 70°; S2-C3-C4-C5 178°; C3-C4-C5-C6 179°; C4-C5-C6-F7 -61° | 0.68 |
| 3 | C1-S2-C3-C4 179°; S2-C3-C4-C5 65°; C3-C4-C5-C6 175°; C4-C5-C6-F7 -60° | 0.73 |
| 4 | C1-S2-C3-C4 69°; S2-C3-C4-C5 59°; C3-C4-C5-C6 71°; C4-C5-C6-F7 173° | 0.90 |
| 5 | C1-S2-C3-C4 -180°; S2-C3-C4-C5 -180°; C3-C4-C5-C6 -180°; C4-C5-C6-F7 60° | 1.00 |